Deprotonation enthalpies, calculated (isolated molecules, 298.15 K, ±2 kJ/mol)

**COc1ccc(O)nn1**

ion formed	atom	deprotonation enthalpy (kJ/mol)
COc1ccc([O-])nn1	O	1443.8

**CS(=O)(=O)c1ccc(Br)nn1**

ion formed	atom	deprotonation enthalpy (kJ/mol)
[CH2-]S(=O)(=O)c1ccc(Br)nn1	C	1480.9

**CS(=O)(=O)c1ccc(C(F)(F)F)nn1**

ion formed	atom	deprotonation enthalpy (kJ/mol)
[CH2-]S(=O)(=O)c1ccc(C(F)(F)F)nn1	C	1470.3

**CS(=O)(=O)c1ccc(C(N)=O)nn1**

ion formed	atom	deprotonation enthalpy (kJ/mol)
CS(=O)(=O)c1ccc(C([NH-])=O)nn1	N	1457.0
[CH2-]S(=O)(=O)c1ccc(C(N)=O)nn1	C	1479.8

**CS(=O)(=O)c1ccc(Cc2ccccc2)nn1**

ion formed	atom	deprotonation enthalpy (kJ/mol)
[CH2-]S(=O)(=O)c1ccc(Cc2ccccc2)nn1	C	1502.8

**CS(=O)(=O)c1ccc(Cl)nn1**

ion formed	atom	deprotonation enthalpy (kJ/mol)
[CH2-]S(=O)(=O)c1ccc(Cl)nn1	C	1482.4